# Enthalpies of isomers, calculated (isolated molecules, 298.15 K)

## C7H11NO3 (±0.2 kcal/mol)

| isomer | relative enthalpy (kcal/mol) |
| --- | --- |
| O=[N+]([O-])[C@@H]1CO[C@@H](C2CC2)C1 | 0.0 |
| O=[N+]([O-])[C@@H]1CO[C@H](C2CC2)C1 | 0.4 |

## C8H10N2O3 (±0.6 kcal/mol)

| isomer | relative enthalpy (kcal/mol) |
| --- | --- |
| CC(=O)NC/C(=N/O)c1ccco1 | 0.0 |
| N[C@@H](COc1ccccc1)[N+](=O)[O-] | 27.5 |

## C6H16N4O (±0.2 kcal/mol)

| isomer | relative enthalpy (kcal/mol) |
| --- | --- |
| NC[C@@H]1CN[C@H](N)N1CCO | 0.0 |
| NC[C@@H]1CN[C@@H](N)N1CCO | 1.8 |